A distorted molecule: computed positions (Å) and forces (meV/Å, ±9); atoms in the order of the SMILES, hydrogens last

**O=C1NC[C@H]1Br**

Energy above the relaxed shape: 1415 meV

10
positions, forces
O 0.300 2.007 1.612 -318 -6904 -5726
C 0.232 0.904 0.694 653 5559 4671
N 1.147 0.001 0.228 -508 835 579
C 0.212 -0.765 -0.598 -64 25 -28
C -0.866 0.257 -0.178 99 370 392
Br -2.352 -0.445 0.812 37 1 -28
H 2.120 -0.125 0.448 20 56 41
H 0.025 -1.774 -0.241 25 21 35
H 0.452 -0.765 -1.660 26 25 31
H -1.258 0.890 -0.965 29 14 33